Computed geometry and vibrations (gas phase, Å, at the energy minimum)

**COc1ccc([C@@H]2COC(=O)[C@H]2[N+](=O)[O-])cc1, C11H11NO5**

Harmonic vibrations (cm^-1): 28, 39, 46, 63, 94, 129, 142, 197, 206, 231, 247, 265, 326, 360, 424, 450, 462, 507, 524, 555, 578, 620, 649, 696, 706, 738, 795, 798, 827, 844, 872, 921, 952, 958, 977, 1008, 1029, 1064, 1080, 1088, 1127, 1142, 1179, 1183, 1199, 1214, 1218, 1237, 1252, 1294, 1301, 1325, 1341, 1349, 1380, 1399, 1420, 1464, 1481, 1508, 1517, 1531, 1559, 1624, 1630, 1667, 1869, 3026, 3071, 3083, 3096, 3119, 3152, 3164, 3167, 3180, 3209, 3224
Zero-point energy: 564.6 kJ/mol
Entropy at 298.15 K (vibrations below 60 cm^-1 counted as 60): 515.0 J/(mol K)
Rotational constants (GHz): 1.064, 0.239, 0.218

28
COc1ccc([C@@H]2COC(=O)[C@H]2[N+](=O)[O-])cc1
C 2.33 -4.08 -0.96
O 1.56 -3.60 0.13
C 1.14 -2.32 0.07
C 1.43 -1.43 -0.97
C 0.94 -0.13 -0.91
C 0.17 0.31 0.15
C -0.37 1.72 0.15
C -0.05 2.54 1.41
O -1.03 3.59 1.45
C -2.11 3.25 0.71
O -3.07 3.95 0.58
C -1.88 1.86 0.13
N -2.48 1.76 -1.23
O -1.92 2.37 -2.13
O -3.49 1.09 -1.34
C -0.12 -0.59 1.18
C 0.36 -1.88 1.14
H 2.55 -5.11 -0.74
H 3.26 -3.52 -1.06
H 1.76 -4.02 -1.89
H 2.03 -1.74 -1.81
H 1.17 0.55 -1.73
H 0.01 2.26 -0.71
H 0.93 3.00 1.37
H -0.13 1.94 2.32
H -2.39 1.11 0.74
H -0.73 -0.28 2.02
H 0.13 -2.58 1.94

**trifluoromethoxyacetylene, C#COC(F)(F)F, C3HF3O**

Harmonic vibrations (cm^-1): 74, 144, 368, 383, 454, 469, 574, 586, 625, 649, 715, 878, 1117, 1231, 1262, 1327, 2250, 3478
Zero-point energy: 99.2 kJ/mol
Entropy at 298.15 K (vibrations below 60 cm^-1 counted as 60): 334.4 J/(mol K)
Rotational constants (GHz): 5.581, 1.967, 1.942

8
C#COC(F)(F)F
C 0.46 -1.61 1.30
C 0.61 -0.66 0.58
O 0.83 0.38 -0.20
C -0.29 0.94 -0.76
F 0.12 1.95 -1.49
F -1.12 1.38 0.17
F -0.94 0.08 -1.52
H 0.33 -2.45 1.93

**O=S(=O)(O)OCCC(F)(F)F, C3H5F3O4S**

Harmonic vibrations (cm^-1): 33, 54, 64, 145, 167, 259, 289, 310, 376, 413, 444, 483, 512, 543, 556, 565, 590, 649, 780, 814, 877, 913, 976, 1031, 1102, 1175, 1183, 1208, 1241, 1292, 1306, 1329, 1430, 1437, 1477, 1480, 1509, 3085, 3104, 3146, 3167, 3782
Zero-point energy: 270.9 kJ/mol
Entropy at 298.15 K (vibrations below 60 cm^-1 counted as 60): 431.4 J/(mol K)
Rotational constants (GHz): 2.157, 0.559, 0.539

16
O=S(=O)(O)OCCC(F)(F)F
O 1.45 1.79 -1.43
S 0.36 2.05 -0.57
O -0.36 3.27 -0.57
O 0.91 1.79 0.88
O -0.73 0.93 -0.74
C -0.30 -0.39 -1.14
C 0.37 -1.18 -0.03
C -0.54 -1.51 1.12
F 0.08 -2.32 1.99
F -1.65 -2.13 0.71
F -0.93 -0.42 1.80
H 0.25 2.08 1.53
H -1.22 -0.87 -1.46
H 0.38 -0.29 -1.99
H 1.24 -0.66 0.36
H 0.70 -2.13 -0.45

**CC(C)COC(=O)CC(C)C, C9H18O2**

Harmonic vibrations (cm^-1): 29, 46, 57, 83, 99, 166, 218, 231, 239, 257, 268, 287, 322, 345, 385, 403, 418, 432, 511, 661, 744, 842, 847, 877, 902, 935, 936, 945, 964, 978, 986, 989, 1049, 1128, 1157, 1164, 1198, 1204, 1211, 1225, 1274, 1315, 1334, 1348, 1377, 1382, 1392, 1408, 1410, 1417, 1424, 1431, 1479, 1489, 1493, 1497, 1502, 1502, 1511, 1512, 1516, 1520, 1786, 3026, 3029, 3029, 3030, 3049, 3050, 3055, 3067, 3099, 3100, 3103, 3105, 3110, 3113, 3114, 3118, 3123, 3128
Zero-point energy: 684.9 kJ/mol
Entropy at 298.15 K (vibrations below 60 cm^-1 counted as 60): 481.4 J/(mol K)
Rotational constants (GHz): 2.122, 0.535, 0.485

29
CC(C)COC(=O)CC(C)C
C 0.82 -3.03 -2.25
C 0.60 -1.98 -1.17
C 1.32 -2.35 0.12
C -0.89 -1.81 -0.95
O -1.18 -0.80 0.03
C -1.19 0.46 -0.42
O -0.98 0.76 -1.57
C -1.45 1.46 0.67
C -0.31 2.47 0.80
C -0.67 3.54 1.82
C 0.99 1.77 1.18
H 1.88 -3.16 -2.45
H 0.42 -3.99 -1.93
H 0.33 -2.75 -3.19
H 0.98 -1.02 -1.54
H 2.39 -2.43 -0.05
H 0.97 -3.31 0.49
H 1.15 -1.61 0.90
H -1.32 -2.73 -0.53
H -1.40 -1.56 -1.88
H -1.61 0.94 1.62
H -2.38 1.98 0.42
H -0.18 2.93 -0.18
H -0.82 3.10 2.80
H -1.58 4.06 1.53
H 0.13 4.28 1.90
H 0.88 1.25 2.14
H 1.80 2.48 1.27
H 1.28 1.03 0.43